Bond lengths and angles (calculated, isolated molecules, atoms numbered as in the SMILES, hydrogens last)

**CP(C)/C(CB(O)O)=N/O**

bond     length (Å)
C1-P2    1.840
P2-C3    1.829
P2-C4    1.829
C4-C5    1.501
C5-B6    1.588
B6-O7    1.362
B6-O8    1.357
C4=N9    1.280
N9-O10   1.433
C1-H11   1.090
C1-H12   1.089
C1-H13   1.089
C3-H14   1.090
C3-H15   1.089
C3-H16   1.087
C5-H17   1.093
C5-H18   1.089
O7-H19   0.960
O8-H20   0.966
O10-H21  0.960

angle      value (degrees)
C1-P2-C3   100.2
C1-P2-C4   97.9
C3-P2-C4   101.3
P2-C4-C5   117.5
P2-C4-N9   117.0
C5-C4-N9   125.4
C4-C5-B6   112.4
C5-B6-O7   118.3
C5-B6-O8   122.3
O7-B6-O8   119.4
C4-N9-O10  111.0

**CP(C)/C(CB(O)O)=N\O**

bond     length (Å)
C1-P2    1.839
P2-C3    1.838
P2-C4    1.843
C4-C5    1.505
C5-B6    1.589
B6-O7    1.365
B6-O8    1.353
C4=N9    1.283
N9-O10   1.404
C1-H11   1.090
C1-H12   1.090
C1-H13   1.085
C3-H14   1.090
C3-H15   1.088
C3-H16   1.090
C5-H17   1.094
C5-H18   1.094
O7-H19   0.960
O8-H20   0.970
O10-H21  0.960

angle      value (degrees)
C1-P2-C3   98.2
C1-P2-C4   101.6
C3-P2-C4   100.6
P2-C4-C5   120.9
P2-C4-N9   121.7
C5-C4-N9   117.1
C4-C5-B6   119.5
C5-B6-O7   115.5
C5-B6-O8   125.0
O7-B6-O8   119.5
C4-N9-O10  112.3

**CP(C)/C(CC(C)(C)C)=N/O**

bond     length (Å)
C1-P2    1.842
P2-C3    1.829
P2-C4    1.836
C4-C5    1.506
C5-C6    1.546
C6-C7    1.526
C6-C8    1.527
C6-C9    1.528
C4=N10   1.282
N10-O11  1.412
C1-H12   1.090
C1-H13   1.090
C1-H14   1.088
C3-H15   1.089
C3-H16   1.090
C3-H17   1.088
C5-H18   1.091
C5-H19   1.093
C7-H20   1.091
C7-H21   1.089
C7-H22   1.090
C8-H23   1.091
C8-H24   1.091
C8-H25   1.089
C9-H26   1.091
C9-H27   1.091
C9-H28   1.091
O11-H29  0.960

angle       value (degrees)
C1-P2-C3    99.3
C1-P2-C4    98.2
C3-P2-C4    101.3
P2-C4-C5    118.9
P2-C4-N10   116.0
C5-C4-N10   125.1
C4-C5-C6    116.6
C5-C6-C7    111.3
C5-C6-C8    111.2
C5-C6-C9    106.9
C7-C6-C8    109.3
C7-C6-C9    109.2
C8-C6-C9    108.9
C4-N10-O11  112.5